## Calculated conformers (gas phase, atoms numbered as in the SMILES, hydrogens last, ±0.1 kcal/mol)

### FC(F)(F)[C@H]1CC[C@H]2OCS[C@H]21

conformer: shape | relative energy (kcal/mol)
1: F1-C2-C5-C6 -170° | 0.00
2: F1-C2-C5-C6 -170° | 0.45
3: F1-C2-C5-C6 54° | 2.68

### FC(F)(F)[C@H]1CC[C@H]2SCSC[C@H]2C1

1: F1-C2-C5-C6 178°; C2 on C5 equatorial; S9 on C8 axial; C12 on C13 equatorial; C7 on C8 equatorial; C14 on C13 axial | 0.00
2: F1-C2-C5-C6 59° | 3.62
3: F1-C2-C5-C6 -178° | 6.56
4: F1-C2-C5-C6 -58° | 6.87

### FC(F)(F)[C@H]1CC[C@H]2SCSC[C@@H]2C1

1: F1-C2-C5-C6 57°; C2 on C5 axial; S9 on C8 equatorial; C12 on C13 equatorial; C7 on C8 equatorial; C14 on C13 equatorial | 0.00
2: F1-C2-C5-C6 174° | 3.70
3: F1-C2-C5-C6 -58° | 3.95
4: F1-C2-C5-C6 -59° | 6.45
5: F1-C2-C5-C6 62° | 7.13

### FC(F)(F)[C@H]1CC[C@@H]2SCSC[C@@H]2C1

1: F1-C2-C5-C6 179° | 0.00
2: F1-C2-C5-C6 56° | 0.60
3: F1-C2-C5-C6 53° | 1.56
4: F1-C2-C5-C6 56° | 5.44

### FC(F)(F)[C@H]1CCC[C@H](/C=N/c2cccnc2)CC1

1: F1-C2-C5-C6 -60°; C8-C9-C10-N11 -122°; C10-N11-C12-C13 -46° | 0.00
2: F1-C2-C5-C6 -60°; C8-C9-C10-N11 -121°; C10-N11-C12-C13 46° | 0.02
3: F1-C2-C5-C6 180°; C8-C9-C10-N11 -6°; C10-N11-C12-C13 -46° | 0.24
4: F1-C2-C5-C6 -66°; C8-C9-C10-N11 126°; C10-N11-C12-C13 136° | 0.34
5: F1-C2-C5-C6 172°; C8-C9-C10-N11 123°; C10-N11-C12-C13 -48° | 0.78

### FC(F)(F)[C@H]1CCC[C@@H](/C=N/c2cccnc2)CC1

1: F1-C2-C5-C6 52°; C8-C9-C10-N11 5°; C10-N11-C12-C13 -135° | 0.00
2: F1-C2-C5-C6 51°; C8-C9-C10-N11 -114°; C10-N11-C12-C13 135° | 0.07
3: F1-C2-C5-C6 58°; C8-C9-C10-N11 -124°; C10-N11-C12-C13 136° | 0.24
4: F1-C2-C5-C6 57°; C8-C9-C10-N11 -124°; C10-N11-C12-C13 -135° | 0.24
5: F1-C2-C5-C6 -67°; C8-C9-C10-N11 -110°; C10-N11-C12-C13 -47° | 0.85